**Geometry, calculated (isolated molecules, Å, at the energy minimum)**

C#CC[C@H](C=C)OC(=O)Cc1ccc(C#N)cc1, C15H13NO2

Rotational constants (GHz): 0.697, 0.285, 0.250

31
C15H13NO2
C 0.192 -2.369 0.527
C -0.920 -1.911 0.455
C -2.256 -1.325 0.380
C -2.446 -0.431 -0.852
C -2.406 -1.210 -2.127
C -1.539 -1.028 -3.118
O -1.416 0.565 -0.905
C -1.492 1.554 -0.002
O -2.407 1.710 0.764
C -0.244 2.405 -0.054
C 0.928 1.597 0.443
C 1.103 1.401 1.813
C 2.132 0.600 2.287
C 3.000 -0.012 1.382
C 4.058 -0.854 1.861
N 4.906 -1.545 2.242
C 2.837 0.184 0.010
C 1.802 0.983 -0.451
H 1.168 -2.783 0.595
H -3.008 -2.115 0.342
H -2.450 -0.734 1.274
H -3.408 0.075 -0.749
H -3.159 -1.986 -2.198
H -1.579 -1.645 -4.003
H -0.776 -0.267 -3.063
H -0.414 3.278 0.570
H -0.074 2.722 -1.082
H 0.422 1.869 2.511
H 2.264 0.444 3.347
H 3.515 -0.294 -0.683
H 1.665 1.121 -1.514

C#CCCC(=O)O[C@H](C=C)CC=C, C11H14O2

Rotational constants (GHz): 1.860, 0.298, 0.276

27
C11H14O2
C -5.312 -0.001 -2.832
C -4.442 0.416 -2.109
C -3.363 0.889 -1.245
C -2.134 -0.006 -1.352
C -1.016 0.475 -0.466
O -1.068 1.444 0.249
O 0.058 -0.322 -0.580
C 1.209 0.044 0.221
C 2.398 -0.525 -0.476
C 3.425 0.213 -0.888
C 1.022 -0.514 1.631
C 2.098 -0.054 2.562
C 2.944 -0.865 3.193
H -6.084 -0.358 -3.466
H -3.705 0.921 -0.211
H -3.098 1.912 -1.512
H -1.767 -0.047 -2.378
H -2.375 -1.032 -1.073
H 1.268 1.131 0.256
H 2.401 -1.601 -0.615
H 4.285 -0.234 -1.364
H 3.432 1.286 -0.753
H 0.051 -0.170 1.993
H 1.001 -1.604 1.582
H 2.176 1.018 2.715
H 3.701 -0.480 3.860
H 2.895 -1.938 3.060